## Geometry (calculated, gas phase, Å, at the energy minimum)

### O=C(CCO)CC1CCC1, C8H14O2

Rotational constants (GHz): 4.076, 0.546, 0.515

24
O=C(CCO)CC1CCC1
O -0.387 -0.611 1.504
C -0.135 0.476 1.020
C -0.367 1.755 1.793
C -1.111 1.526 3.097
O -0.367 0.733 3.998
C 0.436 0.613 -0.371
C 0.709 -0.705 -1.053
C 1.195 -0.685 -2.519
C 0.344 -1.950 -2.766
C -0.478 -1.578 -1.513
H 0.610 2.201 1.996
H -0.905 2.460 1.154
H -2.082 1.069 2.888
H -1.287 2.478 3.593
H -0.285 -0.129 3.578
H 1.344 1.219 -0.300
H -0.269 1.209 -0.961
H 1.383 -1.307 -0.442
H 2.266 -0.734 -2.706
H 0.780 0.173 -3.049
H 0.927 -2.854 -2.599
H -0.179 -2.034 -3.716
H -1.334 -0.953 -1.778
H -0.809 -2.371 -0.848

### COC(CC(C)(C)C)(OC)S(C)(=O)=O, C9H20O4S

Rotational constants (GHz): 0.925, 0.458, 0.445

34
COC(CC(C)(C)C)(OC)S(C)(=O)=O
C -2.490 0.743 -0.387
O -1.504 -0.219 -0.763
C -0.553 -0.561 0.181
C 0.452 0.526 0.545
C 1.215 1.237 -0.592
C 2.325 2.041 0.090
C 0.321 2.215 -1.355
C 1.854 0.267 -1.583
O 0.143 -1.672 -0.260
C -0.586 -2.642 -1.022
S -1.444 -1.082 1.766
C -0.244 -2.063 2.622
O -1.716 0.082 2.569
O -2.528 -1.951 1.391
H -3.243 0.288 0.254
H -2.046 1.597 0.121
H -2.947 1.070 -1.316
H 1.185 0.046 1.197
H -0.055 1.276 1.153
H 2.881 2.621 -0.648
H 1.913 2.734 0.825
H 3.028 1.382 0.601
H 0.923 2.777 -2.070
H -0.146 2.932 -0.677
H -0.460 1.696 -1.907
H 1.103 -0.266 -2.163
H 2.488 0.825 -2.274
H 2.471 -0.473 -1.073
H -1.490 -2.958 -0.507
H 0.097 -3.478 -1.133
H -0.843 -2.243 -2.000
H 0.630 -1.460 2.845
H 0.012 -2.930 2.024
H -0.744 -2.356 3.543

### C=Cc1ccc2nc(S)[nH]c2c1, C9H8N2S

Rotational constants (GHz): 3.339, 0.390, 0.349

20
C=Cc1ccc2nc(S)[nH]c2c1
C -2.117 3.191 0.550
C -1.148 2.578 -0.138
C -0.651 1.212 0.061
C -1.150 0.371 1.081
C -0.682 -0.915 1.272
C 0.318 -1.384 0.419
N 0.955 -2.617 0.389
C 1.797 -2.521 -0.603
S 2.890 -3.771 -1.145
N 1.767 -1.309 -1.240
C 0.811 -0.549 -0.593
C 0.348 0.745 -0.791
H -2.398 4.206 0.313
H -2.651 2.708 1.356
H -0.661 3.129 -0.936
H -1.922 0.747 1.738
H -1.072 -1.546 2.058
H 2.489 -4.620 -0.195
H 2.337 -1.034 -2.019
H 0.739 1.379 -1.576

### NS(=O)(=O)[C@H]1[C@H](SCSc2cnsn2)[C@@H]1C(F)(F)F, C7H8F3N3O2S4

Rotational constants (GHz): 0.423, 0.144, 0.117

27
NS(=O)(=O)[C@H]1[C@H](SCSc2cnsn2)[C@@H]1C(F)(F)F
N -3.683 -1.459 1.460
S -2.163 -1.620 0.878
O -1.352 -2.130 1.936
O -2.229 -2.256 -0.399
C -1.654 0.031 0.605
C -0.544 0.248 -0.392
S 0.776 1.371 -0.011
C 1.674 0.269 1.099
S 2.460 -1.148 0.304
C 3.745 -0.315 -0.540
C 4.568 -0.946 -1.520
N 5.490 -0.151 -2.022
S 5.315 1.300 -1.303
N 4.059 0.948 -0.321
C -1.942 0.698 -0.702
C -2.369 2.134 -0.720
F -3.701 2.211 -0.832
F -1.845 2.780 -1.765
F -2.025 2.802 0.381
H -3.771 -1.845 2.388
H -4.381 -1.795 0.814
H -1.648 0.640 1.498
H -0.244 -0.628 -0.954
H 2.435 0.871 1.589
H 0.996 -0.152 1.840
H 4.482 -1.969 -1.852
H -2.449 0.110 -1.454

### NS(=O)(=O)[C@H]1[C@@H](SCSc2cnsn2)[C@H]1C(F)(F)F, C7H8F3N3O2S4

Rotational constants (GHz): 0.460, 0.198, 0.180

27
NS(=O)(=O)[C@H]1[C@@H](SCSc2cnsn2)[C@H]1C(F)(F)F
N -1.637 -2.671 0.394
S -0.478 -1.525 0.217
O 0.556 -1.877 1.136
O -0.207 -1.299 -1.161
C -1.308 -0.123 0.885
C -1.039 1.316 0.495
S 0.119 1.877 -0.736
C 1.402 2.448 0.392
S 2.183 1.173 1.400
C 2.966 0.254 0.134
C 3.409 -1.091 0.301
N 3.991 -1.586 -0.771
S 3.953 -0.427 -1.915
N 3.213 0.751 -1.062
C -2.358 0.676 0.156
C -2.851 0.406 -1.241
F -1.963 0.605 -2.201
F -3.305 -0.854 -1.361
F -3.892 1.213 -1.489
H -2.150 -2.835 -0.462
H -1.245 -3.511 0.795
H -1.508 -0.304 1.932
H -1.092 1.997 1.336
H 1.005 3.177 1.098
H 2.149 2.926 -0.238
H 3.281 -1.688 1.190
H -3.194 0.970 0.775

### CCc1cc(O[C@H](C)C(C)C)nnc1Br, C11H17BrN2O

Rotational constants (GHz): 0.911, 0.191, 0.169

32
CCc1cc(O[C@H](C)C(C)C)nnc1Br
C 1.430 -2.480 3.574
C 1.159 -3.357 2.363
C 0.761 -2.608 1.124
C 0.634 -1.246 1.067
C 0.247 -0.663 -0.156
O 0.124 0.670 -0.156
C -0.301 1.319 -1.379
C 0.897 1.478 -2.292
C -0.941 2.630 -0.941
C -2.132 2.371 -0.026
C -1.377 3.450 -2.151
N 0.006 -1.349 -1.253
N 0.129 -2.690 -1.213
C 0.483 -3.270 -0.098
Br 0.623 -5.154 -0.190
H 1.710 -3.099 4.424
H 0.549 -1.904 3.856
H 2.246 -1.783 3.386
H 2.040 -3.957 2.126
H 0.371 -4.079 2.587
H 0.814 -0.609 1.919
H -1.051 0.684 -1.853
H 1.629 2.147 -1.840
H 0.593 1.888 -3.253
H 1.357 0.510 -2.472
H -0.183 3.191 -0.386
H -1.843 1.805 0.856
H -2.902 1.808 -0.558
H -2.574 3.312 0.300
H -0.534 3.765 -2.763
H -2.059 2.874 -2.779
H -1.905 4.345 -1.824